Proton affinities (computed, isolated molecules, 298.15 K, ±2 kJ/mol):

O=[N+]([O-])CP(=O)(O)O

ion formed: atom | proton affinity (kJ/mol)
O=[N+]([O-])CP(O)(O)=[OH+]: O | 813

C#CCP(=O)(OC)OC

C#CCP(=[OH+])(OC)OC: O | 888
C#CCP(=O)(OC)[OH+]C: O | 774

C=CCOP(C)(=O)OC

C=CCOP(C)(=[OH+])OC: O | 906
C=CC[OH+]P(C)(=O)OC: O | 786
C=CCOP(C)(=O)[OH+]C: O | 777

CCCOP(C)(=O)OC

CCCOP(C)(=[OH+])OC: O | 901
CCC[OH+]P(C)(=O)OC: O | 790
CCCOP(C)(=O)[OH+]C: O | 783

COCOP(C)(=O)OC

COCOP(C)(=[OH+])OC: O | 900
COCOP(C)(=O)[OH+]C: O | 803
COC[OH+]P(C)(=O)OC: O | 778

COP(=O)(CBr)OC

COP(=[OH+])(CBr)OC: O | 878
COP(=O)(CBr)[OH+]C: O | 766

COP(=O)(CC=O)OC

COP(=[OH+])(CC=O)OC: O | 891

COP(=O)(CCF)OC

COP(=[OH+])(CCF)OC: O | 900
COP(=O)(CCF)[OH+]C: O | 793